Proton affinities (computed, isolated molecules, 298.15 K, ±0.02 eV)

**CS(=O)(=O)C1CCC(Cl)C1**

ion formed: atom | proton affinity (eV)
CS(=O)(=[OH+])C1CCC(Cl)C1: O | 8.703

**CS(=O)(=O)C1CCC(N)C1**

CS(=O)(=O)C1CCC([NH3+])C1: N | 9.983

**CS(=O)(=O)C1CCC(c2ccccc2)C1**

CS(=O)(=[OH+])C1CCC(c2ccccc2)C1: O | 8.893

**CS(=O)C1CCC([Si](C)(C)C)C1**

CS(=[OH+])C1CCC([Si](C)(C)C)C1: O | 9.506